Computed bond dissociation enthalpies of CN(C)CC#CCC1CC1 (isolated molecules, 298.15 K, ±2 kJ/mol)

bond  radicals formed            bond dissociation enthalpy (kJ/mol)
C-N   C[N]C + [CH2]C#CCC1CC1     285
C-N   [CH3] + C[N]CC#CCC1CC1     338
C-H   CN(C)[CH]C#CCC1CC1 + [H]   343
C-H   CN(C)CC#C[CH]C1CC1 + [H]   360
C-C   [CH2]C#CCN(C)C + [CH]1CC1  367
C-H   [CH2]N(C)CC#CCC1CC1 + [H]  390
C-H   CN(C)CC#CC[C]1CC1 + [H]    447
C-H   CN(C)CC#CCC1[CH]C1 + [H]   458
C-C   [CH2]N(C)C + [C]#CCC1CC1   486
C-C   [C]#CCN(C)C + [CH2]C1CC1   508